Computed conformers (isolated molecules, atoms numbered as in the SMILES, hydrogens last, ±0.4 kJ/mol):

C[C@@]12CCN[C@@H](Cl)[C@H]1CSCN2

conformer: shape | relative energy (kJ/mol)
- 1: C1 on C2 axial; N12 on C2 equatorial; Cl7 on C6 axial; C9 on C8 equatorial; C1 on C2 axial; C3 on C2 equatorial; C6 on C8 equatorial | 0.0
- 2: differs in other angles | 21.4

C[C@@]12CCN[C@@H](F)C[C@H]1CCN2

conformer: shape; relative energy (kJ/mol)
- 1: differs in other angles; 0.0
- 2: differs in other angles; 1.9
- 3: differs in other angles; 20.5

C[C@@]12CCNC[C@@]1([C@H](F)CO)CCN2

conformer: shape | relative energy (kJ/mol)
- 1: C6-C7-C8-F9 165°; C7-C8-C10-O11 -89°; C8-C10-O11-H28 23°; C1 on C2 axial; N14 on C2 equatorial; C8 on C7 axial; C12 on C7 equatorial; hydrogen bond O11-H···N5 1.92 Å | 0.0
- 2: C6-C7-C8-F9 -52°; C7-C8-C10-O11 69°; C8-C10-O11-H28 -60°; C1 on C2 axial; N14 on C2 equatorial; C8 on C7 axial; C12 on C7 equatorial; hydrogen bond O11-H···N14 1.81 Å | 3.6
- 3: C6-C7-C8-F9 52°; C7-C8-C10-O11 59°; C8-C10-O11-H28 -32°; C1 on C2 axial; N14 on C2 equatorial; C8 on C7 axial; C12 on C7 equatorial; hydrogen bond O11-H···N5 1.77 Å | 8.4
- 4: C6-C7-C8-F9 170°; C7-C8-C10-O11 174°; C8-C10-O11-H28 63°; C1 on C2 axial; N14 on C2 equatorial; C8 on C7 axial; C12 on C7 equatorial | 14.4
- 5: C6-C7-C8-F9 36°; C7-C8-C10-O11 -78°; C8-C10-O11-H28 27°; C1 on C2 axial; N14 on C2 equatorial; C8 on C7 axial; C12 on C7 equatorial; hydrogen bond O11-H···N14 1.91 Å | 16.4

C[C@@]12CCNC[C@]1([C@@H](F)CO)CCN2

- 1: C6-C7-C8-F9 -64°; C7-C8-C10-O11 175°; C8-C10-O11-H28 56°; C1 on C2 equatorial; N14 on C2 axial; C8 on C7 axial; C12 on C7 equatorial | 0.0
- 2: C6-C7-C8-F9 -82°; C7-C8-C10-O11 173°; C8-C10-O11-H28 54°; C1 on C2 axial; N14 on C2 equatorial; C8 on C7 equatorial; C12 on C7 axial | 2.7
- 3: C6-C7-C8-F9 -83°; C7-C8-C10-O11 -74°; C8-C10-O11-H28 -52°; C1 on C2 axial; N14 on C2 equatorial; C8 on C7 equatorial; C12 on C7 axial | 6.1
- 4: C6-C7-C8-F9 -170°; C7-C8-C10-O11 -175°; C8-C10-O11-H28 50°; C1 on C2 axial; N14 on C2 equatorial; C8 on C7 equatorial; C12 on C7 axial | 7.3
- 5: C6-C7-C8-F9 -64°; C7-C8-C10-O11 167°; C8-C10-O11-H28 166°; C1 on C2 equatorial; N14 on C2 axial; C8 on C7 axial; C12 on C7 equatorial | 9.8

C[C@@]12CCO[C@@]13N[C@H](C(F)(F)F)NC[C@@H]3[C@H](C(F)(F)F)CC2

- 1: N7-C8-C9-F10 161°; C15-C16-C17-F18 54°; C1 on C2 axial; C3 on C2 equatorial; O5 on C6 axial; N7 on C6 equatorial; C14 on C15 equatorial; C17 on C16 axial; O5 on C6 axial; C2 on C6 equatorial; C9 on C8 axial; C16 on C15 equatorial | 0.0
- 2: N7-C8-C9-F10 159°; C15-C16-C17-F18 64° | 10.4
- 3: N7-C8-C9-F10 67°; C15-C16-C17-F18 -178° | 13.1

C[C@@]12CCO[C@@]13N[C@H](C(F)(F)F)NC[C@H]3[C@@H](C(F)(F)F)CC2

- 1: N7-C8-C9-F10 170°; C15-C16-C17-F18 76°; C1 on C2 axial; C3 on C2 equatorial; O5 on C6 axial; N7 on C6 equatorial; C14 on C15 axial; C17 on C16 equatorial; O5 on C6 equatorial; C2 on C6 axial; C9 on C8 equatorial; C16 on C15 equatorial | 0.0
- 2: N7-C8-C9-F10 177°; C15-C16-C17-F18 69° | 8.8
- 3: N7-C8-C9-F10 48°; C15-C16-C17-F18 70°; hydrogen bond N13-H···O5 2.28 Å | 21.6